Vibrations of CC(=O)COC(=O)NCNC(C)=O, C7H12N2O4, computed (isolated molecules, harmonic)

Vibrational wavenumbers, cm⁻¹: 38, 47, 55, 67, 87, 104, 104, 136, 164, 188, 273, 306, 345, 353, 410, 456, 478, 528, 578, 601, 614, 651, 698, 726, 806, 832, 848, 886, 948, 979, 1002, 1065, 1072, 1098, 1104, 1150, 1180, 1215, 1276, 1280, 1303, 1348, 1391, 1403, 1409, 1424, 1460, 1474, 1476, 1483, 1487, 1494, 1532, 1541, 1752, 1785, 1796, 3045, 3052, 3066, 3116, 3122, 3124, 3129, 3166, 3168, 3182, 3611, 3622
Zero-point energy: 530.6 kJ/mol
Entropy at 298.15 K (vibrations below 60 cm^-1 counted as 60): 506.3 J/(mol K)
Rotational constants (GHz): 1.205, 0.556, 0.447